Geometry and vibrations, calculated (gas phase, Å, at the energy minimum)

C=C(C)C(C(=O)O)C(=O)O, C6H8O4:

18
C=C(C)C(C(=O)O)C(=O)O C6H8O4
C 0.118 -0.915 1.998
C -0.124 -0.124 0.954
C -1.219 0.899 0.934
C 0.748 -0.236 -0.291
C -0.082 -0.831 -1.401
O -0.764 -0.199 -2.180
O -0.022 -2.162 -1.418
C 1.361 1.133 -0.611
O 2.340 1.505 -0.029
O 0.736 1.896 -1.510
H 0.923 -1.635 1.990
H -0.487 -0.847 2.891
H -0.808 1.906 0.845
H -1.802 0.846 1.849
H -1.889 0.750 0.086
H 1.574 -0.908 -0.075
H -0.610 -2.464 -2.123
H 0.006 1.386 -1.908

Vibrational wavenumbers, cm⁻¹: 42, 55, 91, 141, 178, 202, 246, 364, 377, 396, 450, 478, 610, 634, 696, 721, 734, 760, 806, 871, 917, 931, 988, 1008, 1047, 1082, 1174, 1243, 1266, 1292, 1294, 1418, 1425, 1452, 1458, 1492, 1503, 1703, 1773, 1842, 3037, 3100, 3128, 3138, 3152, 3245, 3549, 3756
Zero-point energy: 366.5 kJ/mol
Entropy at 298.15 K (vibrations below 60 cm^-1 counted as 60): 417.2 J/(mol K)
Rotational constants (GHz): 1.455, 1.322, 0.976

CN(C)C(C(=O)O)C(=O)O, C5H9NO4:

19
CN(C)C(C(=O)O)C(=O)O C5H9NO4
C 0.720 -1.425 0.546
N 0.815 -0.006 0.191
C 1.347 0.787 1.297
C -0.413 0.524 -0.375
C -1.703 0.219 0.410
O -1.669 0.060 1.600
O -2.834 0.205 -0.282
C -0.467 0.170 -1.867
O -1.482 0.204 -2.525
O 0.711 -0.123 -2.379
H 0.086 -1.590 1.418
H 0.320 -1.988 -0.297
H 1.722 -1.794 0.755
H 1.454 1.823 0.979
H 0.704 0.746 2.178
H 2.332 0.403 1.553
H -0.339 1.617 -0.365
H -2.620 0.268 -1.238
H 1.316 -0.101 -1.600

Vibrational wavenumbers, cm⁻¹: 71, 90, 138, 206, 212, 242, 255, 271, 363, 387, 396, 459, 514, 568, 629, 702, 761, 859, 894, 919, 938, 990, 1074, 1099, 1124, 1192, 1204, 1245, 1261, 1284, 1324, 1366, 1440, 1448, 1476, 1484, 1490, 1505, 1522, 1536, 1795, 1840, 3030, 3032, 3034, 3108, 3109, 3127, 3130, 3374, 3429
Zero-point energy: 400.4 kJ/mol
Entropy at 298.15 K (vibrations below 60 cm^-1 counted as 60): 407.2 J/(mol K)
Rotational constants (GHz): 1.581, 1.391, 0.872

CP(C)C(C(=O)O)C(=O)O, C5H9O4P:

19
CP(C)C(C(=O)O)C(=O)O C5H9O4P
C -1.005 1.234 1.741
P -0.502 -0.405 1.104
C -1.787 -0.655 -0.180
C 0.974 0.119 0.028
C 1.636 -1.142 -0.424
O 1.357 -1.744 -1.441
O 2.557 -1.579 0.435
C 0.553 1.071 -1.075
O 0.403 2.244 -0.856
O 0.295 0.544 -2.273
H -0.270 1.589 2.461
H -1.123 1.972 0.951
H -1.952 1.098 2.265
H -1.958 0.229 -0.794
H -1.514 -1.494 -0.819
H -2.712 -0.915 0.334
H 1.629 0.655 0.713
H 2.888 -2.419 0.089
H 0.530 -0.403 -2.261

Vibrational wavenumbers, cm⁻¹: 41, 77, 114, 147, 163, 189, 229, 233, 257, 284, 313, 390, 410, 556, 623, 648, 689, 716, 731, 738, 804, 806, 846, 901, 904, 929, 979, 1006, 1133, 1172, 1263, 1286, 1325, 1340, 1424, 1453, 1462, 1468, 1478, 1481, 1761, 1820, 3033, 3038, 3119, 3124, 3126, 3130, 3142, 3534, 3760
Zero-point energy: 380.4 kJ/mol
Entropy at 298.15 K (vibrations below 60 cm^-1 counted as 60): 437.0 J/(mol K)
Rotational constants (GHz): 1.362, 1.034, 0.824

CS(=O)(=O)C(C(=O)O)C(=O)O, C4H6O6S:

17
CS(=O)(=O)C(C(=O)O)C(=O)O C4H6O6S
C -0.949 -0.193 -2.102
S 0.149 -0.795 -0.871
O -0.311 -2.120 -0.510
O 1.501 -0.603 -1.281
C -0.127 0.192 0.626
C 0.164 1.678 0.344
O -0.408 2.213 -0.569
O 1.013 2.302 1.129
C 0.602 -0.457 1.816
O 1.245 0.207 2.596
O 0.437 -1.748 1.993
H -0.852 -0.920 -2.908
H -0.641 0.799 -2.408
H -1.961 -0.193 -1.709
H -1.199 0.111 0.825
H 1.303 1.680 1.836
H 0.035 -2.153 1.195

Vibrational wavenumbers, cm⁻¹: 40, 60, 97, 158, 170, 246, 259, 299, 338, 368, 402, 417, 460, 492, 562, 644, 709, 742, 781, 805, 849, 884, 922, 973, 991, 1005, 1147, 1179, 1234, 1287, 1322, 1361, 1375, 1443, 1448, 1458, 1488, 1783, 1839, 3067, 3074, 3169, 3215, 3358, 3456
Zero-point energy: 307.3 kJ/mol
Entropy at 298.15 K (vibrations below 60 cm^-1 counted as 60): 429.3 J/(mol K)
Rotational constants (GHz): 1.258, 1.049, 0.672

CSC(C(=O)O)C(=O)O, C4H6O4S:

15
CSC(C(=O)O)C(=O)O C4H6O4S
C -1.098 1.180 -1.234
S -1.481 0.802 0.486
C 0.040 -0.052 1.016
C 1.267 0.825 0.761
O 1.575 1.688 1.531
O 1.938 0.605 -0.373
C 0.047 -1.402 0.358
O 0.538 -1.635 -0.728
O -0.581 -2.327 1.081
H -2.002 1.638 -1.629
H -0.276 1.886 -1.309
H -0.881 0.277 -1.801
H -0.074 -0.159 2.091
H 1.569 -0.183 -0.815
H -0.581 -3.143 0.564

Vibrational wavenumbers, cm⁻¹: 56, 81, 105, 165, 177, 215, 249, 301, 386, 407, 586, 622, 663, 714, 727, 737, 805, 840, 907, 977, 992, 1001, 1169, 1202, 1261, 1282, 1365, 1423, 1454, 1477, 1494, 1765, 1845, 3050, 3133, 3147, 3152, 3538, 3762
Zero-point energy: 282.5 kJ/mol
Entropy at 298.15 K (vibrations below 60 cm^-1 counted as 60): 406.4 J/(mol K)
Rotational constants (GHz): 1.572, 1.309, 1.033

N#Cc1ccc(C(C(=O)O)C(=O)O)cc1, C10H7NO4:

22
N#Cc1ccc(C(C(=O)O)C(=O)O)cc1 C10H7NO4
N -2.531 -2.819 3.780
C -2.024 -2.222 2.927
C -1.397 -1.477 1.874
C -2.163 -0.992 0.815
C -1.549 -0.268 -0.197
C -0.179 -0.028 -0.163
C 0.470 0.776 -1.264
C 1.099 2.025 -0.672
O 2.239 2.111 -0.307
O 0.199 3.014 -0.560
C 1.547 0.008 -2.011
O 2.038 -1.031 -1.675
O 1.883 0.669 -3.133
C 0.583 -0.516 0.898
C -0.021 -1.239 1.915
H -3.226 -1.182 0.790
H -2.142 0.113 -1.018
H -0.283 1.091 -1.985
H 0.649 3.752 -0.127
H 2.597 0.168 -3.549
H 1.648 -0.334 0.924
H 0.563 -1.621 2.738

Vibrational wavenumbers, cm⁻¹: 32, 38, 54, 65, 108, 131, 139, 174, 273, 300, 319, 388, 407, 455, 494, 540, 550, 558, 596, 633, 642, 663, 704, 743, 757, 791, 846, 855, 884, 950, 968, 987, 996, 1043, 1131, 1149, 1166, 1201, 1218, 1224, 1275, 1290, 1323, 1350, 1392, 1402, 1450, 1549, 1615, 1661, 1817, 1838, 2282, 3102, 3188, 3203, 3213, 3217, 3764, 3771
Zero-point energy: 412.0 kJ/mol
Entropy at 298.15 K (vibrations below 60 cm^-1 counted as 60): 487.8 J/(mol K)
Rotational constants (GHz): 1.276, 0.330, 0.307